## Interaction energies (computed, gas phase, molecules kept rigid in the shapes that they have in contact, zero with the same shapes far apart, ±0.4 kJ/mol)

### OC/C=C/CO and methanethiol, CS, H···S

distance (Å): interaction energy (kJ/mol)
2.05: -15.0
2.25: -24.2
2.45: -26.4
2.65: -25.3
2.85: -22.8
3.15: -18.5
3.45: -14.5
3.95: -9.2
4.45: -5.6
5.45: -1.9
6.45: -0.5
8.45: 0.0

### FCCO[SiH3] and dimethyl ether, COC, C···O

2.81: -7.9
3.01: -16.1
3.21: -18.0
3.41: -17.0
3.61: -14.9
3.91: -11.6
4.21: -8.7
4.71: -5.5
5.21: -3.6
6.21: -1.7
7.21: -0.9
9.21: -0.4

### bromide, [Br-] and fluorobenzene, Fc1ccccc1, Br···C

3.21: -30.9
3.41: -39.3
3.61: -41.4
3.81: -40.1
4.01: -37.4
4.31: -32.5
4.61: -27.7
5.11: -21.1
5.61: -16.4
6.61: -10.1
7.61: -6.9
9.61: -4.0

### uracil, O=c1cc[nH]c(=O)[nH]1 and [SiH4], O···Si

2.71: -5.3
2.91: -10.4
3.11: -11.5
3.31: -10.9
3.51: -9.4
3.81: -7.0
4.11: -5.0
4.61: -2.8
5.11: -1.6
6.11: -0.6
7.11: -0.2
9.11: -0.1